Distorted molecules: computed positions (Å) and forces (eV/Å, ±0.009); atoms in the order of the SMILES, hydrogens last

# O=C[C@@H](O)CCF

Energy above the relaxed shape: 2.060 eV

14
positions, forces
O -2.366 0.480 0.611 -0.004 0.003 -0.018
C -1.505 0.608 -0.225 -0.048 0.009 0.012
C -0.086 0.956 0.160 -0.115 -0.344 0.293
O 0.050 0.940 1.555 -0.049 0.061 -0.087
C 0.948 0.038 -0.483 0.225 2.075 -2.528
C 0.782 -1.371 -0.427 -1.292 -1.336 9.663
F -0.438 -1.868 -0.636 -1.404 -0.335 -2.205
H -1.724 0.514 -1.299 -0.003 0.004 -0.002
H 0.081 1.970 -0.227 0.087 -0.060 -0.021
H -0.844 0.827 1.907 0.040 -0.039 0.002
H 0.908 0.139 -1.569 0.106 1.412 -0.463
H 1.935 0.366 -0.156 -0.057 -0.349 -0.034
H 0.714 -1.530 0.977 0.770 0.361 -3.049
H 1.560 -2.031 -0.510 1.744 -1.458 -1.563

# ClCc1ccc([C@@H]2CO2)o1

Energy above the relaxed shape: 3.133 eV

17
positions, forces
Cl -0.328 -3.135 -1.916 1.327 0.330 0.882
C 0.949 -2.582 -0.676 -2.708 1.829 2.185
C 0.281 -1.329 0.206 1.917 -4.886 -0.498
C -0.143 -1.308 1.530 0.734 2.946 -4.240
C -0.437 0.002 1.805 -0.667 4.496 -2.785
C -0.204 0.763 0.450 -0.531 -4.645 7.745
C -0.317 2.137 0.248 -1.304 -0.017 -1.523
C -0.334 2.454 -1.141 -7.709 0.240 -7.000
O 0.661 2.805 -0.498 8.391 2.478 4.007
O 0.259 -0.167 -0.379 0.029 1.691 -1.470
H 1.881 -2.311 -1.126 0.084 0.419 -0.729
H 1.169 -3.395 0.032 -0.531 0.181 -0.383
H -0.130 -2.058 2.153 -0.089 -3.908 2.980
H -0.904 0.473 2.720 0.832 -0.683 -1.303
H -0.954 2.728 0.824 -0.463 0.595 1.326
H -0.349 1.735 -1.927 0.924 -1.473 -0.144
H -0.954 3.230 -1.623 -0.236 0.407 0.949

# CO[P@@](C)(=O)OCCc1ccccc1

Energy above the relaxed shape: 7.014 eV

29
positions, forces
C 2.837 2.743 1.436 -3.685 -2.167 4.188
O 2.693 1.973 0.389 -2.722 -4.250 -3.914
P 1.452 0.866 0.486 10.728 -7.016 1.320
C 1.840 -0.264 -1.066 -5.748 3.080 1.599
O 1.675 0.006 1.715 -1.048 1.670 -1.459
O 0.195 1.501 0.338 -8.136 4.957 -0.835
C -1.088 1.413 1.143 4.444 -8.078 -0.037
C -2.161 0.635 0.260 5.939 5.093 -1.481
C -1.689 -0.621 -0.324 -2.688 4.319 2.129
C -1.359 -1.646 0.418 3.232 -3.090 5.927
C -0.805 -2.821 -0.117 -1.807 1.549 3.829
C -0.897 -3.061 -1.401 -1.228 2.511 -4.244
C -1.453 -1.987 -2.195 -0.096 1.582 -1.384
C -1.858 -0.610 -1.619 3.118 -9.672 -3.229
H 2.155 3.490 1.470 -2.868 2.193 0.405
H 2.899 2.261 2.402 -0.209 -0.535 0.208
H 3.622 3.221 1.315 7.807 4.275 -0.900
H 1.669 0.451 -1.907 0.396 -1.093 0.214
H 0.905 -0.962 -0.929 2.028 0.984 -0.729
H 2.744 -0.737 -1.011 2.175 -0.987 0.201
H -1.263 2.190 1.739 -1.071 4.124 0.988
H -0.599 0.695 2.049 -1.701 1.133 -2.205
H -2.840 0.834 0.911 -5.620 -0.660 3.906
H -2.316 1.492 -0.451 -0.195 -1.345 -0.320
H -1.208 -1.509 1.647 -0.701 -0.293 -3.498
H -0.629 -3.573 0.579 0.993 -1.208 0.977
H -0.527 -3.967 -1.800 0.030 -0.636 -0.770
H -1.512 -2.153 -3.323 -0.016 0.346 1.673
H -2.144 0.145 -2.181 -1.350 3.216 -2.562

# NC[C@@H]1C[C@H]1CC(=O)O

Energy above the relaxed shape: 3.534 eV

20
positions, forces
N -2.450 -0.755 -0.628 -0.558 5.690 2.843
C -1.872 0.849 -0.420 -1.080 -3.320 3.169
C -0.618 0.883 0.414 0.393 -1.256 1.267
C 0.427 1.980 0.296 0.572 2.870 3.654
C 0.748 0.618 -0.161 -1.250 0.572 -2.917
C 1.623 -0.276 0.567 3.683 -2.785 -5.098
C 1.433 -1.851 0.088 -4.410 2.507 0.743
O 0.438 -2.306 -0.584 4.521 1.383 2.187
O 2.293 -2.589 0.802 -2.154 -2.666 -2.594
H -3.254 -0.685 -1.224 0.447 -0.387 -0.738
H -1.629 -1.188 -0.870 1.729 -1.713 -1.578
H -1.533 1.286 -1.268 0.078 1.162 -3.227
H -2.605 1.463 0.122 -0.217 -0.509 -0.626
H -0.613 0.441 1.443 -0.674 0.463 -1.011
H 0.181 2.995 -0.264 0.922 -2.653 0.711
H 0.991 2.167 1.377 -1.704 0.087 -2.819
H 0.910 0.581 -1.277 -0.683 -0.398 1.222
H 1.741 -0.216 1.620 0.184 0.117 0.726
H 2.647 -0.131 -0.111 -1.537 -0.138 2.611
H 1.864 -3.459 0.433 1.738 0.971 1.472

# OC[C@@H]1CC[C@@H]1c1ccc(Cl)cc1

Energy above the relaxed shape: 0.757 eV

26
positions, forces
O 0.564 -2.139 0.561 0.000 -0.020 0.004
C 1.623 -1.479 -0.117 -0.022 0.000 -0.019
C 1.918 -0.091 0.417 0.014 0.012 -0.004
C 2.075 -0.024 1.954 -0.009 0.022 0.005
C 0.644 0.547 2.063 0.013 -0.007 -0.012
C 0.690 0.867 0.553 -0.012 0.011 -0.014
C -0.516 0.650 -0.313 0.036 0.001 0.044
C -0.385 0.658 -1.706 0.045 0.004 -0.091
C -1.479 0.460 -2.535 0.705 0.126 0.459
C -2.731 0.254 -1.968 5.530 1.021 4.160
Cl -3.936 0.032 -2.873 -6.890 -1.268 -5.167
C -2.895 0.249 -0.591 0.691 0.124 0.524
C -1.785 0.446 0.226 -0.084 -0.016 0.056
H -0.263 -1.758 0.253 0.004 0.020 0.003
H 1.417 -1.436 -1.191 0.001 0.005 0.013
H 2.504 -2.105 0.025 0.011 -0.007 0.002
H 2.751 0.317 -0.157 -0.002 -0.006 0.001
H 2.835 0.694 2.257 -0.008 -0.008 -0.005
H 2.251 -0.972 2.455 0.011 -0.017 0.010
H 0.483 1.385 2.738 0.000 0.008 0.008
H -0.067 -0.243 2.289 0.000 -0.004 0.003
H 1.041 1.891 0.410 0.011 0.001 0.007
H 0.590 0.824 -2.147 0.006 0.004 0.023
H -1.371 0.463 -3.610 -0.038 -0.006 0.005
H -3.876 0.095 -0.167 -0.032 -0.008 -0.029
H -1.917 0.444 1.299 0.019 0.004 0.013

# O=[N+]([O-])c1ccc(C/C=C/CO)cc1

Energy above the relaxed shape: 8.847 eV

25
positions, forces
O -3.768 2.286 -2.672 -1.757 13.878 -5.151
N -3.701 1.278 -2.278 9.275 -6.556 3.623
O -4.482 0.465 -2.210 -5.603 -6.198 1.007
C -2.105 0.883 -1.874 -9.728 -8.176 2.018
C -1.211 1.753 -1.753 3.046 9.002 -4.619
C 0.098 1.525 -1.605 -1.276 -9.278 4.024
C 0.394 0.084 -0.942 -8.626 4.638 -4.102
C 1.624 -0.345 -0.553 5.016 5.076 3.779
C 1.740 -0.146 1.041 -1.725 9.098 -7.892
C 1.931 -1.011 1.850 1.183 -12.457 -0.976
C 1.937 -1.074 3.181 7.896 3.529 8.876
O 1.214 -1.843 4.032 -6.249 1.101 -2.369
C -0.815 -0.706 -0.837 0.712 -1.487 -0.461
C -2.169 -0.439 -1.271 6.836 4.808 -0.812
H -1.438 2.776 -2.430 0.181 -2.250 2.276
H 0.843 2.118 -1.493 4.443 4.325 -0.080
H 1.806 -1.317 -0.612 1.163 -4.135 -1.233
H 2.394 0.442 -0.990 -0.928 -2.272 0.605
H 1.619 0.915 1.352 -0.147 -0.652 -0.154
H 2.112 -2.144 1.372 -0.557 2.529 0.959
H 3.079 -1.285 3.646 -2.057 0.065 -1.845
H 1.972 -0.027 3.608 -0.698 -0.237 -0.546
H 0.307 -1.348 3.656 2.100 -2.883 2.495
H -0.576 -1.743 -0.575 -0.345 0.181 0.520
H -2.973 -1.040 -1.151 -2.153 -1.652 0.059